Tautomers, calculated (gas phase, 298.15 K, from a machine-learned potential, ±0.6 kcal/mol)

| tautomer A | tautomer B | ΔH (A to B) (kcal/mol) | ΔG (A to B) (kcal/mol) | B at equilibrium (%) |
| --- | --- | --- | --- | --- |
| C=CS(=O)(=O)CCC=O | C=CS(=O)(=O)CC=CO | 4.4 | 5.6 | <1 |
| Brc1ccnc(Cc2ccccc2)n1 | BrC1=CC=NC(=Cc2ccccc2)N1 | 20.9 | 20.6 | <1 |
| Brc1ccnc(Cc2ccccc2)n1 | BrC1=NC(=Cc2ccccc2)NC=C1 | 17.7 | 17.4 | <1 |
| C=CC(CC(C)=O)NC=CCOC | C=CC(CC(C)=O)N=CCCOC | -1.7 | -2.4 | 98 |
| C=CC(CC(C)=O)NC=CCOC | C=CC(C=C(C)O)N=CCCOC | 4.9 | 4.9 | <1 |
| C=CC(CC(C)=O)NC=CCOC | C=CC(CC(=C)O)N=CCCOC | 7.0 | 7.2 | <1 |
| C=CC(CC(C)=O)NC=CCOC | C=CC(C=C(C)O)NC=CCOC | 10.2 | 10.5 | <1 |
| Nc1ccc(Cl)s1 | N=C1CC=C(Cl)S1 | 6.9 | 6.9 | <1 |